Calculated bond strengths of NC(=O)c1cc(N)cc(O)n1 (isolated molecules, 298.15 K, machine-learned potential, ±2 kJ/mol):

bond: radicals formed, bond dissociation enthalpy (kJ/mol)
- C-N: [NH2] (amino radical) + Nc1cc(O)nc([C]=O)c1, 436
- C-C: N[C]=O + Nc1c[c]nc(O)c1, 422
- C-N: NC(=O)c1c[c]cc(O)n1 + [NH2] (amino radical), 452
- C-O: NC(=O)c1cc(N)c[c]n1 + [OH] (hydroxyl radical), 481
- N-H: [NH]C(=O)c1cc(N)cc(O)n1 + [H] (hydrogen atom), 485
- C-H: NC(=O)c1[c]c(N)cc(O)n1 + [H] (hydrogen atom), 491
- N-H: [NH]c1cc(O)nc(C(N)=O)c1 + [H] (hydrogen atom), 411
- C-H: NC(=O)c1cc(N)[c]c(O)n1 + [H] (hydrogen atom), 486
- O-H: NC(=O)c1cc(N)cc([O])n1 + [H] (hydrogen atom), 405